Calculated forces (eV/Å, ±0.009) and positions (Å), a distorted molecule. Atoms in the order of the SMILES, hydrogens last

## CC(=O)O[C@H](F)C[C@H]1CO1

Energy above the relaxed shape: 3.768 eV

atom Fx Fy Fz x y z
C1 -0.308 1.015 0.943 -2.647 -1.726 0.835
C2 4.494 -1.344 0.742 -1.243 -1.836 0.492
O3 -1.874 0.750 -0.284 -0.573 -2.802 0.174
O4 -1.412 2.566 0.669 -0.554 -0.698 0.841
C5 2.077 -6.323 -1.871 0.775 -0.502 0.625
F6 -0.740 0.909 0.544 1.545 -1.110 1.655
C7 -10.163 2.700 2.147 1.285 0.806 0.378
C8 -4.587 -3.187 -1.285 0.693 1.532 -0.761
C9 -13.439 -0.465 -6.706 1.543 2.291 -1.545
O10 0.865 0.523 1.831 1.211 0.999 -2.103
H11 -1.120 -2.005 -0.288 -3.056 -2.644 0.607
H12 0.304 -0.014 -0.951 -2.800 -1.499 1.916
H13 -0.291 0.703 -0.138 -3.128 -1.000 0.215
H14 -0.755 0.802 -0.034 1.116 -1.206 -0.177
H15 9.285 -0.050 -0.536 2.198 0.857 0.294
H16 0.540 0.202 0.277 0.936 1.402 1.233
H17 3.668 0.531 1.098 -0.550 1.537 -0.934
H18 1.398 -0.949 1.395 0.927 3.051 -2.205
H19 12.059 3.635 2.446 2.349 2.624 -1.411